Computed bond dissociation enthalpies (isolated molecules, 298.15 K, ±2 kJ/mol)

**C#CCOC(C)=N**

bond	radicals formed	bond dissociation enthalpy (kJ/mol)
C-O	C#C[CH2] + CC(=N)[O]	275
C-H	C#C[CH]OC(C)=N + hydrogen atom, [H]	365
C-C	C#CCO[C]=N + methyl radical, [CH3]	401
C-H	C#CCOC([CH2])=N + hydrogen atom, [H]	403
C-O	C#CC[O] + C[C]=N	412
N-H	C#CCOC(C)=[N] + hydrogen atom, [H]	413
C-C	[C]#C + [CH2]OC(C)=N	508
C-H	[C]#CCOC(C)=N + hydrogen atom, [H]	559

**O=CCNC(=O)NCF**

bond	radicals formed	bond dissociation enthalpy (kJ/mol)
C-C	formyl radical, [CH]=O + [CH2]NC(=O)NCF	329
C-H	O=C[CH]NC(=O)NCF + hydrogen atom, [H]	332
C-N	[CH2]C=O + [NH]C(=O)NCF	360
C-H	O=[C]CNC(=O)NCF + hydrogen atom, [H]	385
C-N	O=[C]NCC=O + [NH]CF	397
C-N	[NH]CC=O + O=[C]NCF	405
C-N	[NH]C(=O)NCC=O + [CH2]F	408
C-H	O=CCNC(=O)N[CH]F + hydrogen atom, [H]	420
N-H	O=CCNC(=O)[N]CF + hydrogen atom, [H]	441
N-H	O=CC[N]C(=O)NCF + hydrogen atom, [H]	450
C-F	[CH2]NC(=O)NCC=O + fluorine atom, [F]	463

**C#Cc1ccc(CO)o1**

bond	radicals formed	bond dissociation enthalpy (kJ/mol)
C-O	C#Cc1ccc([CH2])o1 + hydroxyl radical, [OH]	320
C-H	C#Cc1ccc([CH]O)o1 + hydrogen atom, [H]	333
O-H	C#Cc1ccc(C[O])o1 + hydrogen atom, [H]	444
C-C	C#Cc1cc[c]o1 + [CH2]O	452
C-H	C#Cc1c[c]c(CO)o1 + hydrogen atom, [H]	503
C-H	C#Cc1[c]cc(CO)o1 + hydrogen atom, [H]	504
C-H	[C]#Cc1ccc(CO)o1 + hydrogen atom, [H]	521
C-C	[C]#C + OCc1cc[c]o1	614